Tautomers, computed (gas phase, 298.15 K, ±0.4 to 0.8 kcal/mol):

tautomer A,tautomer B,ΔH (A to B) (kcal/mol),ΔG (A to B) (kcal/mol)
CC(C)C1CCC(=O)C(Br)C1,CC(C)C1CC=C(O)C(Br)C1,7.7,7.6
CC(C)C1CCC(=O)C(Br)C1,CC(C)C1CCC(O)=C(Br)C1,5.7,5.7
C=COC(C=Cc1ccc(OC)cc1)CC(=O)O,C=COC(C=Cc1ccc(OC)cc1)C=C(O)O,22.6,22.8
CC(=O)Oc1cccc(C=O)c1,C=C(O)Oc1cccc(C=O)c1,24.7,25.2
CC(C)(C)CC(=O)OCCO,CC(C)(C)C=C(O)OCCO,28.5,27.7
CCc1nccc(NC(C)=O)n1,C=C(O)Nc1ccnc(CC)n1,20.4,21.3
CCc1nccc(NC(C)=O)n1,CC=C1N=CC=C(NC(C)=O)N1,26.2,25.8
CCc1nccc(NC(C)=O)n1,C=C(O)NC1=NC(=CC)NC=C1,40.8,41.0
CCc1nccc(NC(C)=O)n1,C=C(O)N=c1cc[nH]c(CC)n1,34.8,35.8
CC(=O)NCCCCCOC(C)=O,C=C(O)OCCCCCNC(C)=O,27.9,27.3
CC(=O)NCCCCCOC(C)=O,C=C(O)OCCCCCN=C(C)O,40.8,41.5
CC(=O)NCCCCCOC(C)=O,C=C(O)NCCCCCOC(C)=O,26.8,26.9
CC(=O)NCCCCCOC(C)=O,CC(=O)OCCCCCN=C(C)O,13.0,13.4
CS(=O)(=O)COC(=O)C(N)c1ccccc1,CS(=O)(=O)COC(O)=C(N)c1ccccc1,21.5,21.0
CS(=O)(=O)COC(=O)C(N)c1ccccc1,CS(=O)(=O)COC(O)C(=N)c1ccccc1,14.9,15.3
Nc1ccc(C2CCC(F)C2=O)cc1,Nc1ccc(C2CCC(F)=C2O)cc1,8.6,8.3
Nc1ccc(C2CCC(F)C2=O)cc1,Nc1ccc(C2=C(O)C(F)CC2)cc1,0.8,0.8
NCCOC(=O)C(O)CO,NCCOC(O)C(=O)CO,15.1,14.1
NCCOC(=O)C(O)CO,NCCOC(O)=C(O)CO,25.5,25.5
NCCOC(=O)C(O)CO,NCCOC(O)C(O)C=O,14.9,14.7
NCCOC(=O)C(O)CO,NCCOC(O)C(O)=CO,21.4,21.9
COC(=O)C1SCCC2(C(=O)OC)NCCC12,COC(=O)C12CCSC(=C(O)OC)C1CCN2,20.9,21.2
CC(=O)NCO[SiH2]S,CC(O)=NCO[SiH2]S,12.9,13.6
CC(=O)NCO[SiH2]S,C=C(O)NCO[SiH2]S,24.7,25.1